Dissociation curves of C/N=N/CCN and pyrrole (c1cc[nH]c1), N···H (computed, isolated molecules, molecules kept rigid in the shapes that they have in contact, zero with the same shapes far apart, ±0.4 kJ/mol):

| distance (Å) | energy (kJ/mol) |
| --- | --- |
| 1.59 | -15.6 |
| 1.79 | -32.1 |
| 1.99 | -35.8 |
| 2.19 | -33.8 |
| 2.39 | -29.6 |
| 2.69 | -22.8 |
| 2.99 | -17.0 |
| 3.49 | -10.4 |
| 3.99 | -6.5 |
| 4.99 | -2.9 |
| 5.99 | -1.5 |
| 7.99 | -0.6 |